Isomers, calculated (isolated molecules, 298.15 K)

**C17H19F2N3O2 (±4 kJ/mol)**

isomer,relative enthalpy (kJ/mol)
NCn1c(C(F)F)cnc1C(=O)Oc1cccc2c1CCCCC2,0.0
FC(F)[C@H](Oc1ccnnc1OC1CCCCC1)c1cccnc1,177.9

**C12H11FO2 (±1 kJ/mol)**

isomer,relative enthalpy (kJ/mol)
C=C/C=C(/C(=O)CO)c1ccc(F)cc1,0.0
C=C/C=C(\C(=O)CO)c1ccc(F)cc1,8.5